# Heats of reaction, calculated (gas phase, 298.15 K, from a machine-learned potential, ±3 kJ/mol)

reaction: type; reaction enthalpy (kJ/mol); Gibbs energy of reaction (kJ/mol)
- CC(C)C1CC(C(Br)CBr)C(=O)O1 → C=CC1CC(C(C)C)OC1=O + BrBr: reverse of the addition of bromine to the C=C bond; 123; 73
- CC(C)C1CC(CCBr)C(=O)O1 → C=CC1CC(C(C)C)OC1=O + Br: reverse of the addition of hydrogen bromide to the C=C bond; 77; 30
- CC(C)C1CC(CCO)C(=O)O1 → C=CC1CC(C(C)C)OC1=O + O: reverse of the addition of water to the C=C bond; 46; -3
- CC(C)C1CC(C(C)Cl)C(=O)O1 → C=CC1CC(C(C)C)OC1=O + Cl: reverse of the addition of hydrogen chloride to the C=C bond; 75; 29
- C=CC1CC(C(C)(C)Cl)OC1=O + Cl → C=CC1CC(C(C)C)OC1=O + ClCl: reverse of the chlorination of a saturated carbon; 134; 130
- CC(C)C1CC(CCCl)C(=O)O1 → C=CC1CC(C(C)C)OC1=O + Cl: reverse of the addition of hydrogen chloride to the C=C bond; 63; 19
- CC(C)C1CC(C2CC=CCC2)C(=O)O1 → C=CC1CC(C(C)C)OC1=O + C=CC=C: reverse of the Diels-Alder reaction with 1,3-butadiene; 167; 104
- CC(C)C1CC(C(C)O)C(=O)O1 → C=CC1CC(C(C)C)OC1=O + O: reverse of the addition of water to the C=C bond; 67; 17